Calculated enthalpies of isomers (isolated molecules, 298.15 K):

**C11H17NO (±0.6 kcal/mol)**

isomer,relative enthalpy (kcal/mol)
C#C[C@@H]1CCN(C(C)(C)C)C(=O)C1,32.7
CN(C)COCCc1ccccc1,22.0
CC(C)(C)[C@@H]1CCC(=O)[C@@H](C#N)C1,2.0
CC(C)(C)[C@@H]1C[C@H](C#N)CCC1=O,0.7
CC(C)(C)[C@@H]1CC[C@@H](CC#N)C1=O,0.0

**C2H7N (±0.17 kcal/mol)**

isomer,relative enthalpy (kcal/mol)
CNC,8.1
CCN,0.0

**C11H23N3O2 (±0.3 kcal/mol)**

isomer,relative enthalpy (kcal/mol)
CC[C@@]1(OC)NCN(C(N)=O)[C@H]1C(C)(C)C,1.3
CC[C@@]1(OC)NCN(C(N)=O)[C@@H]1C(C)(C)C,0.0